**Calculated enthalpies of homolysis (gas phase, 298.15 K, some bonds left out, ±0.5 kcal/mol)**

**CCC(C)CC(F)(F)F**

bond: radicals formed; enthalpy of homolysis (kcal/mol)
C-C: [CH3] (methyl radical) + [CH2]C(C)CC(F)(F)F; 89.4
C-C: [CH2]C (ethyl radical) + C[CH]CC(F)(F)F; 86.3
C-C: CC[CH]CC(F)(F)F + [CH3] (methyl radical); 87.6
C-C: C[CH]CC + [CH2]C(F)(F)F; 90.2
C-C: [CH2]C(C)CC + F[C](F)F; 100.7
C-F: CCC(C)C[C](F)F + [F] (fluorine atom); 126.6
C-H: [CH2]CC(C)CC(F)(F)F + [H] (hydrogen atom); 100.7
C-H: C[CH]C(C)CC(F)(F)F + [H] (hydrogen atom); 98.9
C-H: CC[C](C)CC(F)(F)F + [H] (hydrogen atom); 96.1
C-H: [CH2]C(CC)CC(F)(F)F + [H] (hydrogen atom); 101.8
C-H: CCC(C)[CH]C(F)(F)F + [H] (hydrogen atom); 100.9

**CCC(C)CC1CC1**

C-C: [CH3] (methyl radical) + [CH2]C(C)CC1CC1; 89.1
C-C: [CH2]C (ethyl radical) + C[CH]CC1CC1; 86.6
C-C: CC[CH]CC1CC1 + [CH3] (methyl radical); 88.1
C-C: C[CH]CC + [CH2]C1CC1; 84.2
C-C: [CH2]C(C)CC + [CH]1CC1; 98.0
C-H: [CH2]CC(C)CC1CC1 + [H] (hydrogen atom); 100.7
C-H: C[CH]C(C)CC1CC1 + [H] (hydrogen atom); 98.3
C-H: CC[C](C)CC1CC1 + [H] (hydrogen atom); 96.9
C-H: [CH2]C(CC)CC1CC1 + [H] (hydrogen atom); 101.3
C-H: CCC(C)[CH]C1CC1 + [H] (hydrogen atom); 96.5
C-H: CCC(C)C[C]1CC1 + [H] (hydrogen atom); 105.6
C-H: CCC(C)CC1[CH]C1 + [H] (hydrogen atom); 108.7

**CCC(C)CNC(C)=O**

C-C: [CH3] (methyl radical) + [CH2]C(C)CNC(C)=O; 89.1
C-C: [CH2]C (ethyl radical) + C[CH]CNC(C)=O; 87.6
C-C: CC[CH]CNC(C)=O + [CH3] (methyl radical); 89.1
C-C: C[CH]CC + [CH2]NC(C)=O; 81.8
C-N: [CH2]C(C)CC + CC([NH])=O; 96.2
C-N: CCC(C)C[NH] + C[C]=O (acetyl radical); 96.2
C-C: CCC(C)CN[C]=O + [CH3] (methyl radical); 88.2
C-H: [CH2]CC(C)CNC(C)=O + [H] (hydrogen atom); 101.0
C-H: C[CH]C(C)CNC(C)=O + [H] (hydrogen atom); 99.1
C-H: CC[C](C)CNC(C)=O + [H] (hydrogen atom); 97.7
C-H: [CH2]C(CC)CNC(C)=O + [H] (hydrogen atom); 101.4
C-H: CCC(C)[CH]NC(C)=O + [H] (hydrogen atom); 93.5
N-H: CCC(C)C[N]C(C)=O + [H] (hydrogen atom); 106.9
C-H: [CH2]C(=O)NCC(C)CC + [H] (hydrogen atom); 98.4

**CCC(C)COC(C)=O**

C-C: [CH3] (methyl radical) + [CH2]C(C)COC(C)=O; 89.2
C-C: [CH2]C (ethyl radical) + C[CH]COC(C)=O; 87.6
C-C: CC[CH]COC(C)=O + [CH3] (methyl radical); 89.3
C-C: C[CH]CC + [CH2]OC(C)=O; 87.9
C-O: [CH2]C(C)CC + CC([O])=O; 89.5
C-O: CCC(C)C[O] + C[C]=O (acetyl radical); 99.6
C-C: CCC(C)CO[C]=O + [CH3] (methyl radical); 94.0
C-H: [CH2]CC(C)COC(C)=O + [H] (hydrogen atom); 100.8
C-H: C[CH]C(C)COC(C)=O + [H] (hydrogen atom); 98.5
C-H: CC[C](C)COC(C)=O + [H] (hydrogen atom); 96.9
C-H: [CH2]C(CC)COC(C)=O + [H] (hydrogen atom); 102.1
C-H: CCC(C)[CH]OC(C)=O + [H] (hydrogen atom); 98.1
C-H: [CH2]C(=O)OCC(C)CC + [H] (hydrogen atom); 98.5

**CCC(C)CS(C)(=O)=O**

C-C: [CH3] (methyl radical) + [CH2]C(C)CS(C)(=O)=O; 89.5
C-C: [CH2]C (ethyl radical) + C[CH]CS(C)(=O)=O; 84.6
C-C: CC[CH]CS(C)(=O)=O + [CH3] (methyl radical); 85.8
C-C: C[CH]CC + [CH2]S(C)(=O)=O; 90.4
C-S: [CH2]C(C)CC + C[S](=O)=O; 71.8
C-S: CCC(C)C[S](=O)=O + [CH3] (methyl radical); 70.6
C-H: [CH2]CC(C)CS(C)(=O)=O + [H] (hydrogen atom); 100.5
C-H: C[CH]C(C)CS(C)(=O)=O + [H] (hydrogen atom); 98.6
C-H: CC[C](C)CS(C)(=O)=O + [H] (hydrogen atom); 94.3
C-H: [CH2]C(CC)CS(C)(=O)=O + [H] (hydrogen atom); 102.0
C-H: CCC(C)[CH]S(C)(=O)=O + [H] (hydrogen atom); 99.4
C-H: [CH2]S(=O)(=O)CC(C)CC + [H] (hydrogen atom); 104.6

**CCC(C)C[N+](=O)[O-]**

C-C: [CH3] (methyl radical) + [CH2]C(C)C[N+](=O)[O-]; 89.6
C-C: [CH2]C (ethyl radical) + C[CH]C[N+](=O)[O-]; 87.4
C-C: CC[CH]C[N+](=O)[O-] + [CH3] (methyl radical); 88.6
C-C: C[CH]CC + [CH2][N+](=O)[O-]; 89.4
C-H: [CH2]CC(C)C[N+](=O)[O-] + [H] (hydrogen atom); 100.8
C-H: C[CH]C(C)C[N+](=O)[O-] + [H] (hydrogen atom); 98.9
C-H: CC[C](C)C[N+](=O)[O-] + [H] (hydrogen atom); 96.3
C-H: [CH2]C(CC)C[N+](=O)[O-] + [H] (hydrogen atom); 101.8
C-H: CCC(C)[CH][N+](=O)[O-] + [H] (hydrogen atom); 96.9
C-N: [CH2]C(C)CC + O=[N+][O-]; 62.7

**CCC(C)ON=O**

C-C: [CH3] (methyl radical) + [CH2]C(C)ON=O; 91.0
C-C: CC[CH]ON=O + [CH3] (methyl radical); 88.8
C-O: C[CH]CC + [O]N=O; 61.8
N-O: CCC(C)[O] + [N]=O; 43.0
C-H: [CH2]CC(C)ON=O + [H] (hydrogen atom); 101.8
C-H: C[CH]C(C)ON=O + [H] (hydrogen atom); 99.5
C-H: [CH2]C(CC)ON=O + [H] (hydrogen atom); 102.8

**CCC(C)OP(=O)(OC)OC**

C-C: [CH3] (methyl radical) + [CH2]C(C)OP(=O)(OC)OC; 91.7
C-C: [CH2]C (ethyl radical) + C[CH]OP(=O)(OC)OC; 90.3
C-C: CC[CH]OP(=O)(OC)OC + [CH3] (methyl radical); 91.1
C-O: C[CH]CC + COP([O])(=O)OC; 94.7
O-P: CCC(C)[O] + CO[P](=O)OC; 115.2
O-P: CCC(C)O[P](=O)OC + C[O] (methoxy radical); 112.9
C-O: CCC(C)OP([O])(=O)OC + [CH3] (methyl radical); 90.4
C-H: [CH2]CC(C)OP(=O)(OC)OC + [H] (hydrogen atom); 102.2
C-H: C[CH]C(C)OP(=O)(OC)OC + [H] (hydrogen atom); 99.8
C-H: CC[C](C)OP(=O)(OC)OC + [H] (hydrogen atom); 98.3
C-H: [CH2]C(CC)OP(=O)(OC)OC + [H] (hydrogen atom); 103.3
C-H: [CH2]OP(=O)(OC)OC(C)CC + [H] (hydrogen atom); 99.7